Conformers (computed, gas phase, atoms numbered as in the SMILES, hydrogens last, ±0.1 kcal/mol)

CC(=O)[C@@H]1[C@H]2CCC[C@H]21

conformer: shape, ΔE (kcal/mol)
1: C1-C2-C4-C5 -147°, 0.00
2: C1-C2-C4-C5 -146°, 3.51

O=C([C@H]1Cc2ccccc21)[C@H]1OCN[C@H]2CCCC[C@@H]21

1: O1-C2-C3-C4 -20°; O1-C2-C11-O12 139°; C2 on C11 equatorial; C16 on C15 equatorial; C19 on C20 equatorial; N14 on C15 equatorial; C11 on C20 equatorial, 0.00
2: O1-C2-C3-C4 -98°; O1-C2-C11-O12 155°; C2 on C11 equatorial; C16 on C15 equatorial; C19 on C20 equatorial; N14 on C15 equatorial; C11 on C20 equatorial, 0.61
3: O1-C2-C3-C4 150°; O1-C2-C11-O12 -88°; C2 on C11 equatorial; C16 on C15 equatorial; C19 on C20 equatorial; N14 on C15 equatorial; C11 on C20 equatorial, 1.72
4: O1-C2-C3-C4 -104°; O1-C2-C11-O12 -118°; C2 on C11 equatorial; C16 on C15 equatorial; C19 on C20 equatorial; N14 on C15 equatorial; C11 on C20 equatorial, 2.06

O=C([C@H]1Cc2ccccc21)[C@H]1OCN[C@@H]2CCCC[C@@H]21

1: O1-C2-C3-C4 2°; O1-C2-C11-O12 -130°; C2 on C11 axial; C16 on C15 equatorial; C19 on C20 axial; N14 on C15 axial; C11 on C20 equatorial, 0.00
2: O1-C2-C3-C4 -36°; O1-C2-C11-O12 -144°; C2 on C11 axial; C16 on C15 equatorial; C19 on C20 axial; N14 on C15 axial; C11 on C20 equatorial, 0.58
3: O1-C2-C3-C4 -4°; O1-C2-C11-O12 -26°; C2 on C11 axial; C16 on C15 equatorial; C19 on C20 axial; N14 on C15 axial; C11 on C20 equatorial, 1.64
4: O1-C2-C3-C4 2°; O1-C2-C11-O12 -24°; C2 on C11 axial; C16 on C15 equatorial; C19 on C20 axial; N14 on C15 axial; C11 on C20 equatorial, 1.67
5: O1-C2-C3-C4 -128°; O1-C2-C11-O12 -152°, 2.83

O=C([C@@H]1Cc2ccccc21)[C@H]1OCN[C@H]2CCCC[C@H]21

1: O1-C2-C3-C4 -125°; O1-C2-C11-O12 180°; C2 on C11 equatorial; C16 on C15 equatorial; C19 on C20 axial; N14 on C15 axial; C11 on C20 equatorial, 0.00
2: O1-C2-C3-C4 -5°; O1-C2-C11-O12 -178°, 0.01
3: O1-C2-C3-C4 -11°; O1-C2-C11-O12 -165°, 0.02
4: O1-C2-C3-C4 -13°; O1-C2-C11-O12 -162°, 0.38
5: O1-C2-C3-C4 110°; O1-C2-C11-O12 -173°, 1.13

O=C([C@@H]1Cc2ccccc21)[C@H]1OCN[C@H]2CCCC[C@@H]21

1: O1-C2-C3-C4 -6°; O1-C2-C11-O12 -120°; C2 on C11 equatorial; C16 on C15 equatorial; C19 on C20 equatorial; N14 on C15 equatorial; C11 on C20 equatorial, 0.00
2: O1-C2-C3-C4 -2°; O1-C2-C11-O12 -112°; C2 on C11 equatorial; C16 on C15 equatorial; C19 on C20 equatorial; N14 on C15 equatorial; C11 on C20 equatorial, 0.05
3: O1-C2-C3-C4 116°; O1-C2-C11-O12 164°; C2 on C11 equatorial; C16 on C15 equatorial; C19 on C20 equatorial; N14 on C15 equatorial; C11 on C20 equatorial, 0.29
4: O1-C2-C3-C4 173°; O1-C2-C11-O12 -111°; C2 on C11 equatorial; C16 on C15 equatorial; C19 on C20 equatorial; N14 on C15 equatorial; C11 on C20 equatorial, 2.67

CC(C)c1nccc2nnnc(/C=N/[C@]34NCCC[C@H]3O4)c12

1: C1-C2-C4-N5 -59°; N11-C12-C13-N14 141°; C13-N14-C15-N16 -136°, 0.00
2: C1-C2-C4-N5 82°; N11-C12-C13-N14 56°; C13-N14-C15-N16 -133°, 1.32
3: C1-C2-C4-N5 -38°; N11-C12-C13-N14 62°; C13-N14-C15-N16 -129°, 1.59
4: C1-C2-C4-N5 61°; N11-C12-C13-N14 -145°; C13-N14-C15-N16 106°, 1.78
5: C1-C2-C4-N5 9°; N11-C12-C13-N14 -134°; C13-N14-C15-N16 114°, 2.89